## Deprotonation enthalpy by substituent, computed (isolated molecules, 298.15 K, ±2 kJ/mol)

substituent,molecule,product,deprotonation enthalpy (kJ/mol)
nitro,O=C(CC(O)CO)C[N+](=O)[O-],O=C([CH-]C(O)CO)C[N+](=O)[O-],1403
4-nitrophenyl,O=C(Cc1ccc([N+](=O)[O-])cc1)CC(O)CO,O=C([CH-]C(O)CO)Cc1ccc([N+](=O)[O-])cc1,1424
acetoxy,CC(=O)OCC(=O)CC(O)CO,CC(=O)OCC(=O)[CH-]C(O)CO,1444
isopropenyl,C=C(C)CC(=O)CC(O)CO,C=C(C)CC(=O)[CH-]C(O)CO,1450
trimethylsilyl,C[Si](C)(C)CC(=O)CC(O)CO,C[Si](C)(C)CC(=O)[CH-]C(O)CO,1462
H,CC(=O)CC(O)CO,CC(=O)[CH-]C(O)CO,1467